**Isomers, computed (isolated molecules, 298.15 K, from a machine-learned potential, ±0.3 kcal/mol)**

C6H10BNO3

isomer,ΔH relative to the lowest isomer listed (kcal/mol)
C=C/C=C(\B(O)O)C(=O)CN,0.0
C=C/C=C(/B(O)O)C(=O)CN,4.6

C11H10N4O3S2

isomer,ΔH relative to the lowest isomer listed (kcal/mol)
COC(=O)[C@@H]1CS[C@@H](/N=N/c2ccoc2)c2snnc21,0.0
COC(=O)[C@@H]1CS[C@H](/N=N/c2ccoc2)c2snnc21,0.8